Enthalpies of homolysis, computed (gas phase, 298.15 K, ±0.6 kcal/mol)

COC(=O)c1cccc2cc(C(F)(F)F)ccc12:

bond,radicals formed,enthalpy of homolysis (kcal/mol)
C-F,COC(=O)c1cccc2cc([C](F)F)ccc12 + [F],118.5
C-H,COC(=O)c1cccc2[c]c(C(F)(F)F)ccc12 + [H],114.6
C-H,COC(=O)c1cccc2cc(C(F)(F)F)[c]cc12 + [H],114.0
C-H,COC(=O)c1c[c]cc2cc(C(F)(F)F)ccc12 + [H],113.4
C-H,COC(=O)c1cc[c]c2cc(C(F)(F)F)ccc12 + [H],113.3
C-H,COC(=O)c1[c]ccc2cc(C(F)(F)F)ccc12 + [H],113.0
C-H,COC(=O)c1cccc2cc(C(F)(F)F)c[c]c12 + [H],112.8
C-C,COC(=O)c1cccc2c[c]ccc12 + F[C](F)F,110.9
C-C,CO[C]=O + FC(F)(F)c1ccc2[c]cccc2c1,105.4
C-H,[CH2]OC(=O)c1cccc2cc(C(F)(F)F)ccc12 + [H],99.3
C-O,C[O] + O=[C]c1cccc2cc(C(F)(F)F)ccc12,98.7
C-O,[CH3] + [O]C(=O)c1cccc2cc(C(F)(F)F)ccc12,87.0

COC(=O)c1ccccc1CC(F)(F)F:

bond,radicals formed,enthalpy of homolysis (kcal/mol)
C-F,COC(=O)c1ccccc1C[C](F)F + [F],127.7
C-H,COC(=O)c1[c]cccc1CC(F)(F)F + [H],113.5
C-H,COC(=O)c1c[c]ccc1CC(F)(F)F + [H],113.3
C-H,COC(=O)c1ccc[c]c1CC(F)(F)F + [H],113.2
C-H,COC(=O)c1cc[c]cc1CC(F)(F)F + [H],113.0
C-C,CO[C]=O + FC(F)(F)Cc1[c]cccc1,106.0
C-C,COC(=O)c1[c]cccc1 + [CH2]C(F)(F)F,104.3
C-H,[CH2]OC(=O)c1ccccc1CC(F)(F)F + [H],99.5
C-O,C[O] + O=[C]c1ccccc1CC(F)(F)F,99.3
C-H,COC(=O)c1ccccc1[CH]C(F)(F)F + [H],92.4
C-C,[CH2]c1ccccc1C(=O)OC + F[C](F)F,88.6
C-O,[CH3] + [O]C(=O)c1ccccc1CC(F)(F)F,87.8